## Electron affinities of radicals (computed, isolated molecules, 298.15 K, ±0.03 eV)

| radical | anion | electron affinity (eV) |
| --- | --- | --- |
| [CH2]C(=O)OCC(=O)Nc1cccc(C2CC2)c1 | [CH2-]C(=O)OCC(=O)Nc1cccc(C2CC2)c1 | 2.565 |
| CC(=O)O[CH]C(=O)Nc1cccc(C2CC2)c1 | CC(=O)O[CH-]C(=O)Nc1cccc(C2CC2)c1 | 1.923 |
| CC(=O)OCC(=O)[N]c1cccc(C2CC2)c1 | CC(=O)OCC(=O)[N-]c1cccc(C2CC2)c1 | 2.859 |
| [CH2]C(=O)OCC(=O)Nc1cccc(C=O)c1 | [CH2-]C(=O)OCC(=O)Nc1cccc(C=O)c1 | 2.806 |
| CC(=O)O[CH]C(=O)Nc1cccc(C=O)c1 | CC(=O)O[CH-]C(=O)Nc1cccc(C=O)c1 | 2.210 |
| CC(=O)OCC(=O)[N]c1cccc(C=O)c1 | CC(=O)OCC(=O)[N-]c1cccc(C=O)c1 | 3.377 |
| [CH2]C(=O)OCC(=O)Nc1cccc(CN)c1 | [CH2-]C(=O)OCC(=O)Nc1cccc(CN)c1 | 2.653 |
| CC(=O)O[CH]C(=O)Nc1cccc(CN)c1 | CC(=O)O[CH-]C(=O)Nc1cccc(CN)c1 | 1.963 |
| CC(=O)OCC(=O)[N]c1cccc(CN)c1 | CC(=O)OCC(=O)[N-]c1cccc(CN)c1 | 3.072 |
| CC(=O)OCC(=O)Nc1cccc(C[NH])c1 | CC(=O)OCC(=O)Nc1cccc(C[NH-])c1 | 1.452 |
| [CH2]C(=O)OCC(=O)Nc1cccc(Cl)c1 | [CH2-]C(=O)OCC(=O)Nc1cccc(Cl)c1 | 2.737 |
| CC(=O)O[CH]C(=O)Nc1cccc(Cl)c1 | CC(=O)O[CH-]C(=O)Nc1cccc(Cl)c1 | 2.072 |
| CC(=O)OCC(=O)[N]c1cccc(Cl)c1 | CC(=O)OCC(=O)[N-]c1cccc(Cl)c1 | 3.233 |
| [CH2]C(=O)OCC(=O)Nc1cccc(OC(C)=O)c1 | [CH2-]C(=O)OCC(=O)Nc1cccc(OC(C)=O)c1 | 2.669 |
| CC(=O)OCC(=O)[N]c1cccc(OC(C)=O)c1 | CC(=O)OCC(=O)[N-]c1cccc(OC(C)=O)c1 | 3.156 |
| [CH2]C(=O)Oc1cccc(NC(=O)COC(C)=O)c1 | [CH2-]C(=O)Oc1cccc(NC(=O)COC(C)=O)c1 | 2.415 |
| [CH2]C(=O)OCC(=O)Nc1ccccc1 | [CH2-]C(=O)OCC(=O)Nc1ccccc1 | 2.610 |
| CC(=O)O[CH]C(=O)Nc1ccccc1 | CC(=O)O[CH-]C(=O)Nc1ccccc1 | 1.909 |
| CC(=O)OCC(=O)[N]c1ccccc1 | CC(=O)OCC(=O)[N-]c1ccccc1 | 2.961 |